Electron affinities of radicals, computed (gas phase, 298.15 K, ±0.5 kcal/mol)

radical: anion; electron affinity (kcal/mol)
CN(CO)C(=O)CC[NH]: CN(CO)C(=O)CC[NH-]; 26.3
CN(CO)C(=O)[CH]CN: CN(CO)C(=O)[CH-]CN; 46.5
CN(CO)C(=O)[CH]Cl: CN(CO)C(=O)[CH-]Cl; 49.6
CN(CO)C(=O)[CH]Br: CN(CO)C(=O)[CH-]Br; 50.8
CN(C[O])C(=O)CCN: CN(C[O-])C(=O)CCN; 61.6
CN(CO)C(=O)[CH]C#N: CN(CO)C(=O)[CH-]C#N; 66.1
CN(C[O])C(=O)CCl: CN(C[O-])C(=O)CCl; 66.2
CN(C[O])C(=O)CBr: CN(C[O-])C(=O)CBr; 66.7
CN(C[O])C(=O)CC#N: CN(C[O-])C(=O)CC#N; 72.4